Calculated electron affinities of radicals (isolated molecules, 298.15 K, from a machine-learned potential, ±0.6 kcal/mol)

radical: anion, electron affinity (kcal/mol)
[CH2]C(=O)OCC#CCN(C)C: [CH2-]C(=O)OCC#CCN(C)C, 46.2
CC(=O)OC(C[CH]C#N)CC(N)=O: CC(=O)OC(C[CH-]C#N)CC(N)=O, 50.0
CS[CH]C(=O)SCc1ccc(C#N)cc1: CS[CH-]C(=O)SCc1ccc(C#N)cc1, 58.8
C#CC([O])CC(F)F: C#CC([O-])CC(F)F, 63.6
[CH2]C(=O)OC(CCC#N)CC(N)=O: [CH2-]C(=O)OC(CCC#N)CC(N)=O, 63.9
CC(=O)OC(CCC#N)CC([NH])=O: CC(=O)OC(CCC#N)CC([NH-])=O, 78.0
[C]#CC(O)CC(F)F: [C-]#CC(O)CC(F)F, 83.1